## Isomers (calculated, isolated molecules, 298.15 K)

### C6H10N2O2 (±0.009 eV)

isomer,relative enthalpy (eV)
C=C[C@H](N)O/C=C/C(N)=O,0.000
C=C[C@H](N)O/C=C\C(N)=O,0.011

### C12H10N4S (±0.03 eV)

isomer,relative enthalpy (eV)
c1cnc(NCc2ccc3ncsc3c2)cn1,0.000
c1ccc(NCc2ccc3snnc3c2)nc1,0.608
c1cc(CCc2nnns2)c2cccnc2c1,0.977
C[C@H](c1ccsc1)c1ncc2nnccc2n1,1.154

### C13H22N2O (±0.011 eV)

isomer,relative enthalpy (eV)
CC(=O)N[C@H]1CCC[C@H]2CNC[C@H]3CC[C@@]231,0.000
CC(=O)N[C@H]1CCC[C@@H]2CNC[C@H]3CC[C@@]231,0.053
CC(=O)N[C@H]1CCC[C@H]2CNC[C@H]3CC[C@]231,0.636
CC(=O)N[C@H]1CCC[C@@H]2CNC[C@H]3CC[C@]231,1.340

### C12H15N3O2 (±0.012 eV)

isomer,relative enthalpy (eV)
O/N=C/c1ccc(/C=N/C2CC2)c(CNO)c1,0.000
O/N=C\c1ccc(/C=N/C2CC2)c(CNO)c1,0.114
O/N=C/c1ccc(/C=N\C2CC2)c(CNO)c1,0.239
O/N=C\c1ccc(/C=N\C2CC2)c(CNO)c1,0.345

### C4H8O2 (±0.007 eV)

isomer,relative enthalpy (eV)
COC/C=C\O,0.000
COC/C=C/O,0.117

### C10H9FN4O3 (±0.03 eV)

isomer,relative enthalpy (eV)
N#C[C@]1(OC(=O)c2cnccn2)CCN[C@H](F)O1,0.000
O=[N+]([O-])c1ccnc([C@H](F)CCc2cnno2)c1,3.545

### C17H28N2O3S (±0.014 eV)

isomer,relative enthalpy (eV)
CC(C)N(c1ccccc1)S(=O)(=O)[C@H]1CC[C@@H](CNCCO)C1,0.000
CC(C)N(c1ccccc1)S(=O)(=O)[C@H]1CC[C@H](CNCCO)C1,0.067

### C14H21N3O2 (±0.013 eV)

isomer,relative enthalpy (eV)
O=C(O)c1cc(NC[C@H]2CC[C@@H]3CCNC[C@@H]32)c[nH]1,0.000
O=C(O)c1cc(NC[C@H]2CC[C@H]3CCNC[C@@H]32)c[nH]1,0.001
O=C(O)c1cc(NC[C@H]2CC[C@H]3CCNC[C@H]32)c[nH]1,0.006
O=C(O)c1cc(NC[C@H]2CC[C@@H]3CCNC[C@H]32)c[nH]1,0.071